Computed geometry (gas phase, Å, at the energy minimum)

**CN[C@@H]([C@@H](O)OC)N(Cc1cc[nH]n1)[C@@H](C)[C@@H](C(=O)O)S(N)(=O)=O, C12H23N5O6S**

Rotational constants (GHz): 0.276, 0.195, 0.151

47
CN[C@@H]([C@@H](O)OC)N(Cc1cc[nH]n1)[C@@H](C)[C@@H](C(=O)O)S(N)(=O)=O
C 1.3059 1.1658 2.2055
C 0.3487 -0.3272 -0.7349
N 0.4574 3.3891 0.7499
H 4.4132 0.7292 1.6675
H -1.9302 1.0735 -0.6232
H 0.0529 2.6963 0.1229
H 1.5684 1.7460 -1.2251
S 0.6179 2.8336 2.2622
H 1.3422 3.7245 0.3942
H -3.6112 -2.9031 2.2286
O 1.0086 -0.1432 -2.9830
H -0.5605 0.2164 2.4054
H 1.5585 -2.7680 -0.6942
H 1.1152 -1.4162 2.9832
O 2.7767 1.5002 0.3082
H 0.2245 -3.6286 -1.4465
C -1.6780 0.6169 0.3351
H 1.1623 -2.4499 -2.3887
H -1.0307 -1.6465 -1.4828
H 1.4731 -0.1530 -4.9474
C -2.5587 -0.5876 0.5258
C 0.8485 -1.2923 1.9337
O 0.7847 1.8309 -1.7875
O 3.6153 0.7001 2.2130
C 2.6118 1.1593 1.4585
H 1.7477 -1.4716 1.3430
O 1.6004 3.6504 2.8997
H 1.4135 -0.4447 -0.5282
H 1.3425 1.4742 -4.2395
C 0.9169 0.4720 -4.2558
C 0.2786 0.1074 1.7212
N -0.1938 -1.6643 -0.9162
C 0.7389 -2.6695 -1.4073
H 1.5203 0.9693 3.2567
C -3.4772 -1.1436 -0.3906
H -3.7104 -0.8005 -1.3835
N -3.4371 -2.2580 1.4813
O -0.6860 2.6668 2.8155
H -4.7626 -2.9465 -0.0262
H -0.1262 0.5322 -4.5804
H -0.7469 0.6779 -2.3478
H -1.9195 1.3535 1.1019
C -4.0224 -2.2235 0.2661
N -0.2302 0.4080 0.3812
C 0.2852 0.5423 -2.0015
N -2.5508 -1.2656 1.6696
H 0.1025 -2.0324 1.6606

**CN[C@@H]([C@@H](O)OC)N(Cc1cc[nH]n1)[C@@H](C)[C@H](C(=O)O)S(N)(=O)=O, C12H23N5O6S**

Rotational constants (GHz): 0.266, 0.186, 0.159

47
CN[C@@H]([C@@H](O)OC)N(Cc1cc[nH]n1)[C@@H](C)[C@H](C(=O)O)S(N)(=O)=O
O 2.2565 0.2281 -0.7125
C -2.4396 -0.9790 0.9692
H -2.9124 -1.9565 0.8903
H 2.0948 4.2090 -1.0217
H 0.3380 -2.3465 3.5225
H 1.0938 0.0670 -2.1646
O -1.2758 -1.5693 -3.8895
O -2.8014 -2.9596 -1.5226
H 1.9237 1.1311 -0.5548
C 0.2982 4.8477 -0.0970
N -0.3891 0.2776 0.2170
H -1.6233 4.4195 0.8824
H -0.6634 -1.7642 0.0495
C 0.7178 0.0419 1.1402
H 1.6629 -1.5674 -0.0399
H 3.7838 -2.3573 0.4267
N 0.8583 2.7034 -0.4388
H 0.0387 0.6775 -3.3826
S -0.5386 -1.3544 -2.6861
C -3.0279 -1.6480 -1.6965
C -1.7822 -0.8161 -1.4779
H 4.4981 -0.8012 -0.0488
N 0.3716 -0.6010 2.4048
C -1.1021 1.5058 0.5180
H -3.6323 -3.4110 -1.7189
C 0.4145 -2.0615 2.4751
H -3.2042 -0.2253 0.7815
O 0.2339 -2.3892 -2.0773
C 4.0618 -1.3598 0.7782
N 1.2167 3.9925 -0.5889
H 4.7836 -1.4489 1.5844
H -2.0526 0.2005 -1.7594
H -1.3997 1.5655 1.5740
C -0.7210 4.0764 0.4094
H 1.0123 -0.2433 3.0978
O 2.9330 -0.6859 1.3076
H -2.0647 -0.8510 1.9818
N 0.4663 -0.1248 -2.9476
H -0.4355 -2.5038 1.9611
C 1.8930 -0.5813 0.3772
H -2.0274 1.5249 -0.0600
C -1.2756 -0.8673 -0.0226
H 0.4362 5.9128 -0.1447
H 1.0794 1.0320 1.4224
H 1.3332 -2.4953 2.0730
C -0.3257 2.7432 0.1683
O -4.1058 -1.1875 -1.9597

**NC(=O)CCc1cccc(CO)c1, C10H13NO2**

Rotational constants (GHz): 1.537, 0.419, 0.385

26
NC(=O)CCc1cccc(CO)c1
C -0.5843 2.2750 2.4747
H 0.9377 -2.2786 0.0494
O 0.4031 3.2928 2.3929
H 0.6293 -0.0912 -3.5683
C 0.3815 1.0226 0.5210
C 1.3263 -0.0958 -1.5243
C -0.3987 -1.6139 -2.5362
H -2.3057 -0.8344 -2.4328
C 0.6311 -1.3661 0.5429
O 0.2844 -2.6207 -2.5162
H 1.2221 2.9312 2.7383
H 2.0384 -0.9048 -1.6816
H 1.8480 0.8480 -1.6834
H -2.1973 -2.5580 -2.4924
H -0.7145 -0.2616 3.4540
C -0.1636 0.9936 1.8050
H 0.5081 1.9792 0.0272
N -1.7558 -1.6597 -2.5692
H -0.5436 0.5410 -2.4146
H -0.0158 -2.3534 2.3313
H -1.4621 2.6924 1.9826
H -0.8528 2.0718 3.5151
C 0.0894 -1.4063 1.8210
C 0.2149 -0.2280 -2.5681
C -0.3044 -0.2296 2.4526
C 0.7842 -0.1456 -0.1209